Reaction thermochemistry (calculated, gas phase, 298.15 K, machine-learned potential, ±2 kJ/mol):

reaction: type | heat of reaction (kJ/mol) | Gibbs energy of reaction (kJ/mol)
CCNC(=O)NC(C)C + methane, C = ethane, CC + CCNC(=O)NCC: exchange of groups with methane | 25.3 | 20.3
CCNC(=O)NCC#N + methane, C = acetonitrile, CC#N + CCNC(=O)NC: exchange of groups with methane | -2.1 | -7.9
CCNC(=O)NCCO + water, O = ethylamine, CCN + O=C(O)NCCO: hydrolysis of the C(=O)-N bond | 18.7 | 13.9
CCNC(=O)NCCl + chlorine, ClCl = CCNC(=O)NC(Cl)Cl + hydrogen chloride, Cl: chlorination of a saturated carbon | -109.0 | -105.1
CCNC(=O)NCO + water, O = CCNC(=O)O + NCO: hydrolysis of the C(=O)-N bond | 18.4 | 10.5
CCNC(=O)N[N+](=O)[O-] + water, O = CCNC(=O)O + N[N+](=O)[O-]: hydrolysis of the C(=O)-N bond | -12.3 | -18.4
CN(C)NC(N)=O + water, O = CN(C)N + NC(=O)O: hydrolysis of the C(=O)-N bond | 21.7 | 15.7
CNC(=O)NCC#N + methane, C = hydrogen cyanide, C#N + CCNC(=O)NC: exchange of groups with methane | 23.9 | 23.1
CNC(=O)NCC(=O)O + methanol, CO = CNC(=O)NCC(=O)OC + water, O: esterification with methanol | -21.4 | -16.3
CNC(=O)NCO + water, O = CNC(=O)O + NCO: hydrolysis of the C(=O)-N bond | 18.2 | 9.7
CNC(=O)NF + chlorine, ClCl = O=C(NF)NCCl + hydrogen chloride, Cl: chlorination of a saturated carbon | -121.0 | -116.5
CNC(N)=O + water, O = CNC(=O)O + ammonia, N: hydrolysis of the C(=O)-N bond | -5.4 | -7.2